Computed reaction energies (isolated molecules, 298.15 K, machine-learned potential, ±3 kJ/mol):

reaction	type	ΔH (kJ/mol)	Gibbs energy of reaction (kJ/mol)	log10 K
C=CC(OC=COC(F)(F)F)[N+](=O)[O-] + C=CC=C ⇌ C=CC(OC1CC=CCC1OC(F)(F)F)[N+](=O)[O-]	Diels-Alder reaction with 1,3-butadiene	-204	-142	24.8
C=CC(OC=COC(F)(F)F)[N+](=O)[O-] + Br ⇌ CC(Br)C(OC=COC(F)(F)F)[N+](=O)[O-]	addition of hydrogen bromide to the C=C bond	-75	-30	5.2
C=CC(OC=COC(F)(F)F)[N+](=O)[O-] + [H][H] ⇌ C=CC(OCCOC(F)(F)F)[N+](=O)[O-]	hydrogenation of the C=C bond	-134	-96	16.9
C=CC(OC=COC(F)(F)F)[N+](=O)[O-] + O ⇌ C=CC(OC(O)COC(F)(F)F)[N+](=O)[O-]	addition of water to the C=C bond	-90	-42	7.3